## Calculated effects of one substituent (isolated molecules, 298.15 K, from a machine-learned potential, ±2 kJ/mol)

### Bond dissociation enthalpy

substituent: molecule; product; bond dissociation enthalpy (kJ/mol)
4-methylphenyl: Cc1ccc(C2CN2)cc1; Cc1ccc(C2C[N]2)cc1 + [H]; 396
propargyl: C#CCC1CN1; C#CCC1C[N]1 + [H]; 399
amino: NC1CN1; NC1C[N]1 + [H]; 399
4-cyanophenyl: N#Cc1ccc(C2CN2)cc1; N#Cc1ccc(C2C[N]2)cc1 + [H]; 399
cyanomethyl: N#CCC1CN1; N#CCC1C[N]1 + [H]; 401
acetyl: CC(=O)C1CN1; CC(=O)C1C[N]1 + [H]; 406
phenoxy: c1ccc(OC2CN2)cc1; c1ccc(OC2C[N]2)cc1 + [H]; 406
fluoro: FC1CN1; FC1C[N]1 + [H]; 410

### Deprotonation enthalpy

substituent: molecule; product; deprotonation enthalpy (kJ/mol)
trifluoromethyl: FC(F)(F)c1cccc(NCc2ccccc2)c1; FC(F)(F)c1cccc([N-]Cc2ccccc2)c1; 1474
methoxycarbonyl: COC(=O)c1cccc(NCc2ccccc2)c1; COC(=O)c1cccc([N-]Cc2ccccc2)c1; 1482
methylthio: CSc1cccc(NCc2ccccc2)c1; CSc1cccc([N-]Cc2ccccc2)c1; 1495
hydroxy: Oc1cccc(NCc2ccccc2)c1; Oc1cccc([N-]Cc2ccccc2)c1; 1500
cyclopropyl: c1ccc(CNc2cccc(C3CC3)c2)cc1; c1ccc(C[N-]c2cccc(C3CC3)c2)cc1; 1500
tert-butyl: CC(C)(C)c1cccc(NCc2ccccc2)c1; CC(C)(C)c1cccc([N-]Cc2ccccc2)c1; 1508
amino: Nc1cccc(NCc2ccccc2)c1; Nc1cccc([N-]Cc2ccccc2)c1; 1512
dimethylamino: CN(C)c1cccc(NCc2ccccc2)c1; CN(C)c1cccc([N-]Cc2ccccc2)c1; 1513

nitro: CN(C)CCCCC[N+](=O)[O-]; CN(C)CCCC[CH-][N+](=O)[O-]; 1488
formyl: CN(C)CCCCCC=O; CN(C)CCCC[CH-]C=O; 1519
carboxy: CN(C)CCCCCC(=O)O; CN(C)CCCC[CH-]C(=O)O; 1529
acetyl: CC(=O)CCCCCN(C)C; CC(=O)[CH-]CCCCN(C)C; 1533
methylsulfonyl: CN(C)CCCCCS(C)(=O)=O; CN(C)CCCC[CH-]S(C)(=O)=O; 1534
methoxycarbonyl: COC(=O)CCCCCN(C)C; COC(=O)[CH-]CCCCN(C)C; 1544
cyano: CN(C)CCCCCC#N; CN(C)CCCC[CH-]C#N; 1563
carbamoyl: CN(C)CCCCCC(N)=O; CN(C)CCCC[CH-]C(N)=O; 1570